Bond dissociation enthalpies of O=CCCc1cccc(C=O)c1, calculated (isolated molecules, 298.15 K, ±0.02 eV)

| bond | radicals formed | bond dissociation enthalpy (eV) |
| --- | --- | --- |
| C-C | [CH2]C=O + [CH2]c1cccc(C=O)c1 | 3.094 |
| C-C | formyl radical, [CH]=O + [CH2]Cc1cccc(C=O)c1 | 3.666 |
| C-H | O=CC[CH]c1cccc(C=O)c1 + hydrogen atom, [H] | 3.858 |
| C-H | O=[C]CCc1cccc(C=O)c1 + hydrogen atom, [H] | 3.888 |
| C-H | O=C[CH]Cc1cccc(C=O)c1 + hydrogen atom, [H] | 3.936 |
| C-H | O=[C]c1cccc(CCC=O)c1 + hydrogen atom, [H] | 3.946 |
| C-C | O=CCCc1c[c]ccc1 + formyl radical, [CH]=O | 4.313 |
| C-C | [CH2]CC=O + O=Cc1c[c]ccc1 | 4.479 |
| C-H | O=CCCc1[c]ccc(C=O)c1 + hydrogen atom, [H] | 4.883 |
| C-H | O=CCCc1c[c]cc(C=O)c1 + hydrogen atom, [H] | 4.897 |
| C-H | O=CCCc1[c]c(C=O)ccc1 + hydrogen atom, [H] | 4.913 |
| C-H | O=CCCc1cc[c]c(C=O)c1 + hydrogen atom, [H] | 4.925 |